Reaction enthalpies from bond strengths, calculated (gas phase, 298.15 K, bond dissociation enthalpies in kcal/mol, ±0.6 kcal/mol):

Cc1ccc(CC(=O)CCCO)cc1 + chloromethane (CCl) -> CCc1ccc(C)cc1 + O=C(Cl)CCCO; broken C-C in Cc1ccc(CC(=O)CCCO)cc1 73.4, C-Cl in chloromethane (CCl) 83.6; formed C-C in CCc1ccc(C)cc1 77.2, C-Cl in O=C(Cl)CCCO 84.8; ΔH 157.0 - 162.0 = -5.0 kcal/mol

CC(=O)NC(=O)CC(=O)O + hydrogen chloride (Cl) -> CC(=O)NC(=O)CCl + formic acid (O=CO); broken C-C in CC(=O)NC(=O)CC(=O)O 87.8, Cl-H in hydrogen chloride (Cl) 103.0; formed C-Cl in CC(=O)NC(=O)CCl 78.4, C-H in formic acid (O=CO) 98.4; ΔH 190.8 - 176.8 = 14.0 kcal/mol